# Bond dissociation enthalpies, computed (gas phase, 298.15 K, some bonds left out, from a machine-learned potential, ±0.4 kcal/mol)

## C1CC2CCOCC2C1

| bond | radicals formed | bond dissociation enthalpy (kcal/mol) |
| --- | --- | --- |
| C-H | [CH]1CC2CCOCC2C1 + [H] (hydrogen atom) | 96.1 |
| C-H | [CH]1CCC2COCCC12 + [H] (hydrogen atom) | 96.8 |
| C-H | C1C[C]2CCOCC2C1 + [H] (hydrogen atom) | 95.1 |
| C-H | [CH]1COCC2CCCC12 + [H] (hydrogen atom) | 99.5 |
| C-H | [CH]1CC2CCCC2CO1 + [H] (hydrogen atom) | 96.4 |
| C-H | [CH]1OCCC2CCCC12 + [H] (hydrogen atom) | 95.9 |
| C-H | C1C[C]2COCCC2C1 + [H] (hydrogen atom) | 96.3 |
| C-H | [CH]1CCC2CCOCC12 + [H] (hydrogen atom) | 97.0 |

## COCCC(N=O)SC

| bond | radicals formed | bond dissociation enthalpy (kcal/mol) |
| --- | --- | --- |
| C-O | [CH3] (methyl radical) + CSC(CC[O])N=O | 84.4 |
| C-O | C[O] (methoxy radical) + [CH2]CC(N=O)SC | 86.4 |
| C-C | [CH2]OC + [CH2]C(N=O)SC | 86.7 |
| C-C | [CH2]COC + CS[CH]N=O | 61.3 |
| C-N | COCC[CH]SC + [N]=O | 35.0 |
| C-S | COCC[CH]N=O + C[S] | 43.7 |
| C-S | COCCC([S])N=O + [CH3] (methyl radical) | 75.6 |
| C-H | [CH2]OCCC(N=O)SC + [H] (hydrogen atom) | 96.5 |
| C-H | CO[CH]CC(N=O)SC + [H] (hydrogen atom) | 95.5 |
| C-H | COC[CH]C(N=O)SC + [H] (hydrogen atom) | 99.7 |
| C-H | COCC[C](N=O)SC + [H] (hydrogen atom) | 68.6 |
| C-H | [CH2]SC(CCOC)N=O + [H] (hydrogen atom) | 94.8 |

## CC1CCCC1ON=O

| bond | radicals formed | bond dissociation enthalpy (kcal/mol) |
| --- | --- | --- |
| C-C | [CH3] (methyl radical) + O=NOC1[CH]CCC1 | 87.1 |
| C-O | CC1[CH]CCC1 + [O]N=O | 59.3 |
| N-O | CC1CCCC1[O] + [N]=O | 41.1 |
| C-H | [CH2]C1CCCC1ON=O + [H] (hydrogen atom) | 101.8 |
| C-H | C[C]1CCCC1ON=O + [H] (hydrogen atom) | 94.6 |
| C-H | CC1[CH]CCC1ON=O + [H] (hydrogen atom) | 97.0 |
| C-H | CC1C[CH]CC1ON=O + [H] (hydrogen atom) | 96.6 |
| C-H | CC1CC[CH]C1ON=O + [H] (hydrogen atom) | 97.0 |

## CC(F)C#N

| bond | radicals formed | bond dissociation enthalpy (kcal/mol) |
| --- | --- | --- |
| C-C | [CH3] (methyl radical) + N#C[CH]F | 86.0 |
| C-F | C[CH]C#N + [F] (fluorine atom) | 100.8 |
| C-C | C[CH]F + [C]#N | 115.0 |
| C-H | [CH2]C(F)C#N + [H] (hydrogen atom) | 104.4 |
| C-H | C[C](F)C#N + [H] (hydrogen atom) | 90.9 |

## C=CC(=C)OC(C)=O

| bond | radicals formed | bond dissociation enthalpy (kcal/mol) |
| --- | --- | --- |
| C-C | [CH]=C (vinyl radical) + C=[C]OC(C)=O | 115.2 |
| C-O | C=[C]C=C + CC([O])=O | 88.6 |
| C-O | C=CC(=C)[O] + C[C]=O (acetyl radical) | 73.5 |
| C-C | C=CC(=C)O[C]=O + [CH3] (methyl radical) | 92.8 |
| C-H | [CH]=CC(=C)OC(C)=O + [H] (hydrogen atom) | 111.6 |
| C-H | C=[C]C(=C)OC(C)=O + [H] (hydrogen atom) | 103.9 |
| C-H | [CH]=C(C=C)OC(C)=O + [H] (hydrogen atom) | 113.0 |
| C-H | [CH2]C(=O)OC(=C)C=C + [H] (hydrogen atom) | 98.4 |

## C=CC(Br)CO

| bond | radicals formed | bond dissociation enthalpy (kcal/mol) |
| --- | --- | --- |
| C-C | [CH]=C (vinyl radical) + OC[CH]Br | 101.5 |
| C-Br | C=C[CH]CO + [Br] (bromine atom) | 59.4 |
| C-C | C=C[CH]Br + [CH2]O | 74.2 |
| C-O | [CH2]C(Br)C=C + [OH] (hydroxyl radical) | 93.3 |
| C-H | [CH]=CC(Br)CO + [H] (hydrogen atom) | 111.8 |
| C-H | C=[C]C(Br)CO + [H] (hydrogen atom) | 107.8 |
| C-H | C=C[C](Br)CO + [H] (hydrogen atom) | 86.0 |
| O-H | C=CC(Br)C[O] + [H] (hydrogen atom) | 107.1 |

## NC(=O)CO[SiH2]O

| bond | radicals formed | bond dissociation enthalpy (kcal/mol) |
| --- | --- | --- |
| C-N | [NH2] (amino radical) + O=[C]CO[SiH2]O | 101.0 |
| C-C | N[C]=O + [CH2]O[SiH2]O | 86.8 |
| C-O | [CH2]C(N)=O + [O][SiH2]O | 94.6 |
| O-Si | NC(=O)C[O] + O[SiH2] | 121.5 |
| O-Si | NC(=O)CO[SiH2] + [OH] (hydroxyl radical) | 133.8 |
| N-H | [NH]C(=O)CO[SiH2]O + [H] (hydrogen atom) | 113.5 |
| C-H | NC(=O)[CH]O[SiH2]O + [H] (hydrogen atom) | 85.6 |
| Si-H | NC(=O)CO[SiH]O + [H] (hydrogen atom) | 97.2 |
| O-H | NC(=O)CO[SiH2][O] + [H] (hydrogen atom) | 119.6 |

## COC1CCNC1

| bond | radicals formed | bond dissociation enthalpy (kcal/mol) |
| --- | --- | --- |
| C-O | [CH3] (methyl radical) + [O]C1CCNC1 | 81.6 |
| C-O | C[O] (methoxy radical) + [CH]1CCNC1 | 85.2 |
| C-H | [CH2]OC1CCNC1 + [H] (hydrogen atom) | 95.6 |
| C-H | CO[C]1CCNC1 + [H] (hydrogen atom) | 96.1 |
| C-H | COC1[CH]CNC1 + [H] (hydrogen atom) | 98.2 |
| C-H | COC1C[CH]NC1 + [H] (hydrogen atom) | 92.8 |
| N-H | COC1CC[N]C1 + [H] (hydrogen atom) | 93.2 |
| C-H | COC1[CH]NCC1 + [H] (hydrogen atom) | 89.7 |